# Calculated heats of reaction (gas phase, 298.15 K, ±0.6 kcal/mol)

| reaction | type | heat of reaction (kcal/mol) | Gibbs energy of reaction (kcal/mol) |
| --- | --- | --- | --- |
| COC1CC(F)OC1=O + ClCl (chlorine) ⇌ COC1C(=O)OC(F)C1Cl + Cl (hydrogen chloride) | chlorination of a saturated carbon | -24.9 | -24.4 |
| COC1CC(F)OC1=O + ClCl (chlorine) ⇌ COC1(Cl)CC(F)OC1=O + Cl (hydrogen chloride) | chlorination of a saturated carbon | -29.0 | -28.5 |
| COCC(O)S + ClCl (chlorine) ⇌ COC(Cl)C(O)S + Cl (hydrogen chloride) | chlorination of a saturated carbon | -32.5 | -31.8 |
| COCC(O)S + C (methane) ⇌ CC(O)S + COC (dimethyl ether) | exchange of groups with methane | 4.9 | 3.4 |
| COCC(O)S ⇌ COCC(=O)S + [H][H] (hydrogen) | loss of hydrogen from the alcohol | 11.0 | 2.5 |
| COCC(O)S ⇌ COC=CS + O (water) | loss of water | 8.1 | -2.9 |
| CC(=O)C1CC(Cl)C1 + C#N (hydrogen cyanide) ⇌ CC(O)(C#N)C1CC(Cl)C1 | addition of hydrogen cyanide to the carbonyl group | -11.1 | 0.8 |
| CC(=O)C1CC(Cl)C1 + ClCl (chlorine) ⇌ CC(=O)C1CC(Cl)(Cl)C1 + Cl (hydrogen chloride) | chlorination of a saturated carbon | -28.1 | -27.0 |
| CC(=O)C1CC(Cl)C1 + NO (hydroxylamine) ⇌ CC(=NO)C1CC(Cl)C1 + O (water) | oxime formation | -11.0 | -9.2 |
| CC(=O)C1CC(Cl)C1 + CN (methylamine) ⇌ CN=C(C)C1CC(Cl)C1 + O (water) | imine formation with methylamine | -0.7 | 0.3 |
| OB(O)C1CCSCC1 + ClCl (chlorine) ⇌ OB(O)C1(Cl)CCSCC1 + Cl (hydrogen chloride) | chlorination of a saturated carbon | -32.4 | -31.2 |
| OB(O)C1CCSCC1 + OO (hydrogen peroxide) ⇌ O=S1CCC(B(O)O)CC1 + O (water) | oxidation of the sulfur atom with hydrogen peroxide | -53.0 | -51.6 |
| OB(O)C1CCSCC1 + ClCl (chlorine) ⇌ OB(O)C1CCSC(Cl)C1 + Cl (hydrogen chloride) | chlorination of a saturated carbon | -30.0 | -29.5 |
| C=C(N)COC=CN + BrBr (bromine) ⇌ NC=COCC(N)(Br)CBr | addition of bromine to the C=C bond | -22.6 | -11.1 |
| C=C(N)COC=CN + Br (hydrogen bromide) ⇌ C=C(N)COCC(N)Br | addition of hydrogen bromide to the C=C bond | -15.9 | -5.1 |
| C=C(N)COC=CN + C=CC=C (1,3-butadiene) ⇌ C=C(N)COC1CC=CCC1N | Diels-Alder reaction with 1,3-butadiene | -37.1 | -22.0 |
| C=C(N)COC=CN + C (methane) ⇌ C=C(C)N + COC=CN | exchange of groups with methane | 6.2 | 3.2 |
| COCCCC(=O)OC + ClCl (chlorine) ⇌ COCCCC(=O)OCCl + Cl (hydrogen chloride) | chlorination of a saturated carbon | -27.3 | -26.8 |
| COCCCC(=O)OC + C (methane) ⇌ CCCOC + COC(C)=O (methyl acetate) | exchange of groups with methane | 3.3 | 0.4 |
| COCCCC(=O)OC + ClCl (chlorine) ⇌ COCCC(Cl)C(=O)OC + Cl (hydrogen chloride) | chlorination of a saturated carbon | -26.6 | -26.1 |
| COCCCC(=O)OC + C (methane) ⇌ CCC(=O)OC + CCOC | exchange of groups with methane | 3.1 | 0.6 |
| O=NOCC(=O)CBr + ClCl (chlorine) ⇌ O=NOCC(=O)C(Cl)Br + Cl (hydrogen chloride) | chlorination of a saturated carbon | -23.5 | -23.0 |
| O=NOCC(=O)CBr + Cl (hydrogen chloride) ⇌ O=NOCC(=O)CCl + Br (hydrogen bromide) | exchange of bromine for chlorine | 3.4 | 3.0 |
| O=NOCC(=O)CBr + NO (hydroxylamine) ⇌ O=NOCC(CBr)=NO + O (water) | oxime formation | -12.1 | -10.6 |
| O=NOCC(=O)CBr + C (methane) ⇌ CCON=O + O=CCBr | exchange of groups with methane | 6.3 | 3.5 |
| O=C(O)CC(Br)CO ⇌ O=CC(Br)CC(=O)O + [H][H] (hydrogen) | loss of hydrogen from the alcohol | 19.6 | 10.6 |
| O=C(O)CC(Br)CO ⇌ CC(Br)CO + O=C=O (carbon dioxide) | loss of carbon dioxide | -8.3 | -18.9 |
| O=C(O)CC(Br)CO + N (ammonia) ⇌ NC(CO)CC(=O)O + Br (hydrogen bromide) | exchange of bromine for amino | 1.9 | 2.9 |
| O=C(O)CC(Br)CO ⇌ C=C(Br)CC(=O)O + O (water) | loss of water | 12.0 | 0.6 |
| N#CC(N)(O)CC=O + O (water) ⇌ NC(=O)C(N)(O)CC=O | addition of water to the C≡N bond | -24.5 | -13.1 |
| N#CC(N)(O)CC=O + [H][H] (hydrogen) ⇌ N#CC(N)(O)CCO | hydrogenation of the C=O bond | -19.5 | -10.8 |
| N#CC(N)(O)CC=O + ClCl (chlorine) ⇌ N#CC(N)(O)C(Cl)C=O + Cl (hydrogen chloride) | chlorination of a saturated carbon | -24.8 | -24.1 |
| N#CC(N)(O)CC=O + OO (hydrogen peroxide) ⇌ N#CC(N)(O)CC(=O)O + O (water) | oxidation of the C(=O)-H group with hydrogen peroxide | -89.0 | -87.7 |
| C=CNC(S)C=C + Cl (hydrogen chloride) ⇌ C=CC(S)NCCCl | addition of hydrogen chloride to the C=C bond | -9.7 | 0.7 |
| C=CNC(S)C=C + [H][H] (hydrogen) ⇌ C=CNC(S)CC | hydrogenation of the C=C bond | -30.8 | -22.8 |
| C=CNC(S)C=C + Br (hydrogen bromide) ⇌ C=CC(S)NCCBr | addition of hydrogen bromide to the C=C bond | -11.7 | -1.2 |
| C=CNC(S)C=C + C=CC=C (1,3-butadiene) ⇌ C=CNC(S)C1CC=CCC1 | Diels-Alder reaction with 1,3-butadiene | -40.1 | -25.8 |
| OCn1ccnn1 + O[N+](=O)[O-] (nitric acid) ⇌ O=[N+]([O-])c1cnnn1CO + O (water) | nitration of the aromatic ring with nitric acid | -22.9 | -20.7 |
| OCn1ccnn1 + ClCl (chlorine) ⇌ OC(Cl)n1ccnn1 + Cl (hydrogen chloride) | chlorination of a saturated carbon | -29.0 | -28.1 |
| OCn1ccnn1 + ClCl (chlorine) ⇌ OCn1nncc1Cl + Cl (hydrogen chloride) | chlorination of the aromatic ring | -24.6 | -24.0 |
| OCn1ccnn1 + ClCl (chlorine) ⇌ OCn1cc(Cl)nn1 + Cl (hydrogen chloride) | chlorination of the aromatic ring | -25.8 | -25.4 |
| CN(CCO)C(=O)CN + C (methane) ⇌ CCN(C)C(=O)CN + CO (methanol) | exchange of groups with methane | 7.3 | 4.7 |
| CN(CCO)C(=O)CN + ClCl (chlorine) ⇌ NCC(=O)N(CCl)CCO + Cl (hydrogen chloride) | chlorination of a saturated carbon | -30.5 | -29.9 |
| CN(CCO)C(=O)CN + ClCl (chlorine) ⇌ CN(CCO)C(=O)C(N)Cl + Cl (hydrogen chloride) | chlorination of a saturated carbon | -32.7 | -31.3 |
| CN(CCO)C(=O)CN + C (methane) ⇌ CCO (ethanol) + CN(C)C(=O)CN | exchange of groups with methane | 6.0 | 2.8 |